Relaxed molecules, calculated positions (Å). Atoms in no particular order

H1: at (1.136, 2.825, 0.434)
C2: at (0.904, -0.119, -0.088)
H3: at (1.955, -0.285, 0.147)
C4: at (1.668, 2.517, -0.463)
H5: at (1.719, 3.362, -1.146)
C6: at (0.055, 0.151, 1.154)
C7: at (-1.386, -0.108, 0.703)
H8: at (-1.685, -0.667, -1.380)
H9: at (-2.004, -0.498, 1.508)
H10: at (2.680, 2.207, -0.207)
H11: at (0.545, -2.232, -0.076)
C12: at (-2.000, -2.358, -0.232)
H13: at (0.345, -0.568, 1.924)
H14: at (0.503, -1.558, -1.705)
H15: at (-1.846, 0.810, 0.343)
H16: at (0.192, 1.148, 1.568)
C17: at (-1.272, -1.115, -0.477)
C18: at (0.241, -1.367, -0.666)
S19: at (0.804, 1.199, -1.330)
N20: at (-2.558, -3.347, -0.014)

Bonds of each atom but hydrogen, with their lengths:
C2: H3 1.090, C6 1.528, C18 1.527, S19 1.814
C4: H1 1.087, H5 1.088, H10 1.089, S19 1.799
C6: C2 1.528, C7 1.532, H13 1.093, H16 1.088
C7: C6 1.532, H9 1.087, H15 1.088, C17 1.555
C12: C17 1.461, N20 1.156
C17: C7 1.555, H8 1.089, C12 1.461, C18 1.545
C18: C2 1.527, H11 1.090, H14 1.088, C17 1.545
S19: C2 1.814, C4 1.799
N20: C12 1.156

Triple bond: C12#N20

C17 [C@H]: H8, C12, C18 anticlockwise seen from C7

SMILES: CS[C@H]1CC[C@H](C#N)C1

Atoms in the order of the SMILES: C4, S19, C2, C6, C7, C17, C12, N20, C18


C1: at (1.536, -1.028, 2.078)
H2: at (-0.557, 0.565, 1.719)
O3: at (0.664, 0.739, -1.999)
C4: at (-1.048, 0.503, -0.336)
H5: at (2.546, -1.404, 2.068)
H6: at (1.269, -0.464, 2.960)
H7: at (0.747, -2.820, 1.015)
C8: at (-1.520, 0.331, -2.845)
H9: at (1.232, 1.910, -0.132)
H10: at (-1.995, -0.643, -2.730)
H11: at (-1.750, 1.336, -0.241)
N12: at (0.669, 1.881, 0.709)
H13: at (-0.514, -1.865, 1.915)
H14: at (-2.306, 1.083, -2.772)
H15: at (-1.636, -0.413, -0.230)
C16: at (-0.007, 0.587, 0.773)
C17: at (0.917, -0.610, 0.776)
H18: at (-1.035, 0.396, -3.813)
C19: at (0.461, -1.874, 1.447)
H20: at (1.306, 1.965, 1.491)
H21: at (1.530, -0.717, -0.107)
C22: at (-0.507, 0.541, -1.748)

Bonds of each atom but hydrogen, with their lengths:
C1: H5 1.078, H6 1.080, C17 1.501, C19 1.506
O3: C22 1.214
C4: H11 1.093, H15 1.094, C16 1.523, C22 1.513
C8: H10 1.090, H14 1.090, H18 1.085, C22 1.508
N12: H9 1.012, C16 1.461, H20 1.012
C16: H2 1.094, C4 1.523, N12 1.461, C17 1.512
C17: C1 1.501, C16 1.512, C19 1.502, H21 1.080
C19: C1 1.506, H7 1.079, H13 1.082, C17 1.502
C22: O3 1.214, C4 1.513, C8 1.508

Double bond: O3=C22

C16 [C@H]: H2, N12, C17 anticlockwise seen from C4

SMILES: CC(=O)C[C@H](N)C1CC1

Atoms in the order of the SMILES: C8, C22, O3, C4, C16, N12, C17, C1, C19